**Isomers (calculated, isolated molecules, 298.15 K, ±0.01 eV)**

C14H22N2O

isomer	enthalpy above the lowest of these (eV)
c1n[nH]c2c1CCCC[C@@H]1CCOCCC[C@@H]21	0.000
c1n[nH]c2c1CCCC[C@@H]1CCOCCC[C@H]21	0.058

C8H12

isomer	enthalpy above the lowest of these (eV)
C=C/C(C)=C/C1CC1	0.000
C=C/C(C)=C\C1CC1	0.018